# Computed tautomeric equilibria (gas phase, 298.15 K, from a machine-learned potential, ±0.5 kcal/mol)

tautomer A                      tautomer B                      ΔH (A to B) (kcal/mol)  ΔG (A to B) (kcal/mol)
CNC(O)=CS(C)=O                  CNC(=O)CS(C)=O                  -16.3                   -17.3
CN=C(O)CS(C)=O                  CNC(=O)CS(C)=O                  -12.6                   -13.1
CNC(O)=C[N+](=O)[O-]            CNC(=O)C[N+](=O)[O-]            -8.0                    -9.3
CN=C(O)C=[N+]([O-])O            CNC(=O)C[N+](=O)[O-]            -19.3                   -20.3
CNC(=O)C=[N+]([O-])O            CNC(=O)C[N+](=O)[O-]            -6.1                    -7.0
CNC(O)=C=[N+]([O-])O            CNC(=O)C[N+](=O)[O-]            -45.0                   -46.4
CN=C(O)Cc1ccc(C#N)cc1           CNC(=O)Cc1ccc(C#N)cc1           -13.9                   -14.3
CNC(O)=Cc1ccc(C#N)cc1           CNC(=O)Cc1ccc(C#N)cc1           -19.3                   -20.1
CNC(O)=Cc1ccc(C(F)(F)F)cc1      CNC(=O)Cc1ccc(C(F)(F)F)cc1      -19.9                   -20.7
CN=C(O)Cc1ccc(C(F)(F)F)cc1      CNC(=O)Cc1ccc(C(F)(F)F)cc1      -14.1                   -14.6
CNC(O)=Cc1ccc(Cl)cc1            CNC(=O)Cc1ccc(Cl)cc1            -20.6                   -21.5
CN=C(O)Cc1ccc(Cl)cc1            CNC(=O)Cc1ccc(Cl)cc1            -15.1                   -15.8
CN=C(O)Cc1ccc(OC)cc1            CNC(=O)Cc1ccc(OC)cc1            -14.7                   -15.3
CNC(O)=Cc1ccc(OC)cc1            CNC(=O)Cc1ccc(OC)cc1            -21.4                   -22.4
CNC(O)=Cc1ccc([N+](=O)[O-])cc1  CNC(=O)Cc1ccc([N+](=O)[O-])cc1  -18.7                   -19.4
CN=C(O)Cc1ccc([N+](=O)[O-])cc1  CNC(=O)Cc1ccc([N+](=O)[O-])cc1  -13.5                   -14.3
CNC(O)=Cc1ccccc1                CNC(=O)Cc1ccccc1                -20.8                   -21.9
CN=C(O)Cc1ccccc1                CNC(=O)Cc1ccccc1                -14.6                   -15.4